Computed bonds broken and formed (isolated molecules, 298.15 K, bond dissociation enthalpies in kJ/mol, machine-learned potential, ±2 kJ/mol)

COC1(B(O)O)CCCCCC1 + Cl (hydrogen chloride) → COC1(B(O)O)CCCCCC1Cl + [H][H] (hydrogen): ΔH 60.7 kJ/mol
  broken: C-H in COC1(B(O)O)CCCCCC1 401.4, Cl-H in Cl (hydrogen chloride) 431.1
  formed: C-Cl in COC1(B(O)O)CCCCCC1Cl 336.4, H-H in [H][H] (hydrogen) 435.4